Computed bond lengths and angles of C=Cc1cccc(CCC[C@@H]2[C@@H]3C[C@H](N(C)C)S[C@H]23)c1N(C)C (isolated molecules, atoms numbered as in the SMILES, hydrogens last):

bond: length (Å)
C1=C2: 1.337
C2-C3: 1.471
C3:C4: 1.398
C4:C5: 1.385
C5:C6: 1.388
C6:C7: 1.394
C7-C8: 1.507
C8-C9: 1.532
C9-C10: 1.523
C10-C11: 1.504
C11-C12: 1.511
C12-C13: 1.515
C13-C14: 1.543
C14-N15: 1.459
N15-C16: 1.456
N15-C17: 1.458
C14-S18: 1.838
S18-C19: 1.779
C7:C20: 1.405
C20-N21: 1.427
N21-C22: 1.449
N21-C23: 1.446
C20:C3: 1.409
C19-C11: 1.510
C19-C12: 1.502

angle: value (degrees)
C1-C2-C3: 125.4
C2-C3-C4: 119.9
C2-C3-C20: 120.7
C4-C3-C20: 119.3
C3-C4-C5: 120.8
C4-C5-C6: 119.5
C5-C6-C7: 121.2
C6-C7-C8: 118.6
C6-C7-C20: 119.2
C8-C7-C20: 122.2
C7-C8-C9: 112.5
C8-C9-C10: 113.2
C9-C10-C11: 111.3
C10-C11-C12: 122.2